**Calculated proton affinities of CC(C)(C)C(C[SiH3])=NO (gas phase, 298.15 K, ±0.02 eV)**

ion formed: atom, proton affinity (eV)
CC(C)(C)C(C[SiH3])=[NH+]O: N, 9.389
CC(C)(C)C(C[SiH3])=N[OH2+]: O, 8.248